**Calculated bond dissociation enthalpy by substituent (gas phase, 298.15 K, ±0.02 eV)**

{"substituent": "methoxy", "molecule": "COCOC(=O)c1cccc(N(C)C)c1", "product": "COCO[C]=O + CN(C)c1c[c]ccc1", "bond_dissociation_enthalpy_ev": 4.628}
{"substituent": "ethyl", "molecule": "CCCOC(=O)c1cccc(N(C)C)c1", "product": "CCCO[C]=O + CN(C)c1c[c]ccc1", "bond_dissociation_enthalpy_ev": 4.662}
{"substituent": "aminomethyl", "molecule": "CN(C)c1cccc(C(=O)OCCN)c1", "product": "CN(C)c1c[c]ccc1 + NCCO[C]=O", "bond_dissociation_enthalpy_ev": 4.663}
{"substituent": "mercapto", "molecule": "CN(C)c1cccc(C(=O)OCS)c1", "product": "CN(C)c1c[c]ccc1 + O=[C]OCS", "bond_dissociation_enthalpy_ev": 4.717}
{"substituent": "chloro", "molecule": "CN(C)c1cccc(C(=O)OCCl)c1", "product": "CN(C)c1c[c]ccc1 + O=[C]OCCl", "bond_dissociation_enthalpy_ev": 4.724}
{"substituent": "methoxycarbonyl", "molecule": "COC(=O)COC(=O)c1cccc(N(C)C)c1", "product": "COC(=O)CO[C]=O + CN(C)c1c[c]ccc1", "bond_dissociation_enthalpy_ev": 4.735}
{"substituent": "bromo", "molecule": "CN(C)c1cccc(C(=O)OCBr)c1", "product": "CN(C)c1c[c]ccc1 + O=[C]OCBr", "bond_dissociation_enthalpy_ev": 4.738}
{"substituent": "formyl", "molecule": "CN(C)c1cccc(C(=O)OCC=O)c1", "product": "CN(C)c1c[c]ccc1 + O=[C]OCC=O", "bond_dissociation_enthalpy_ev": 4.761}

{"substituent": "mercapto", "molecule": "COC(=O)CCCCS", "product": "[CH2]CC(=O)OC + [CH2]CS", "bond_dissociation_enthalpy_ev": 3.837}
{"substituent": "H", "molecule": "CCCCC(=O)OC", "product": "[CH2]C + [CH2]CC(=O)OC", "bond_dissociation_enthalpy_ev": 3.855}
{"substituent": "phosphono", "molecule": "COC(=O)CCCCP(=O)(O)O", "product": "[CH2]CC(=O)OC + [CH2]CP(=O)(O)O", "bond_dissociation_enthalpy_ev": 3.866}
{"substituent": "methylsulfonyl", "molecule": "COC(=O)CCCCS(C)(=O)=O", "product": "[CH2]CC(=O)OC + [CH2]CS(C)(=O)=O", "bond_dissociation_enthalpy_ev": 3.873}
{"substituent": "vinyl", "molecule": "C=CCCCCC(=O)OC", "product": "[CH2]CC=C + [CH2]CC(=O)OC", "bond_dissociation_enthalpy_ev": 3.882}
{"substituent": "phenyl", "molecule": "COC(=O)CCCCc1ccccc1", "product": "[CH2]CC(=O)OC + [CH2]Cc1ccccc1", "bond_dissociation_enthalpy_ev": 3.892}
{"substituent": "diazomethyl", "molecule": "COC(=O)CCCCC=[N+]=[N-]", "product": "[CH2]CC(=O)OC + [CH2]CC=[N+]=[N-]", "bond_dissociation_enthalpy_ev": 3.892}
{"substituent": "nitroamino", "molecule": "COC(=O)CCCCN[N+](=O)[O-]", "product": "[CH2]CC(=O)OC + [CH2]CN[N+](=O)[O-]", "bond_dissociation_enthalpy_ev": 3.959}

{"substituent": "4-methylphenyl", "molecule": "Cc1ccc(CSSCCC#N)cc1", "product": "Cc1ccc(CSS[CH]CC#N)cc1 + [H]", "bond_dissociation_enthalpy_ev": 4.118}
{"substituent": "H", "molecule": "CSSCCC#N", "product": "CSS[CH]CC#N + [H]", "bond_dissociation_enthalpy_ev": 4.118}
{"substituent": "4-fluorophenyl", "molecule": "N#CCCSSCc1ccc(F)cc1", "product": "N#CC[CH]SSCc1ccc(F)cc1 + [H]", "bond_dissociation_enthalpy_ev": 4.120}
{"substituent": "vinyl", "molecule": "C=CCSSCCC#N", "product": "C=CCSS[CH]CC#N + [H]", "bond_dissociation_enthalpy_ev": 4.124}
{"substituent": "methoxy", "molecule": "COCSSCCC#N", "product": "COCSS[CH]CC#N + [H]", "bond_dissociation_enthalpy_ev": 4.135}
{"substituent": "bromo", "molecule": "N#CCCSSCBr", "product": "N#CC[CH]SSCBr + [H]", "bond_dissociation_enthalpy_ev": 4.152}